A relaxed molecule, calculated positions (Å). Atoms in the order of the SMILES, hydrogens last

C1: at (-1.95, -0.37, 3.17)
C2: at (-2.48, -0.42, 1.95)
C3: at (-1.93, -1.24, 0.83)
C4: at (-1.40, -0.38, -0.32)
N5: at (-0.29, 0.47, 0.09)
C6: at (-0.41, 1.80, 0.24)
O7: at (0.52, 2.54, 0.55)
C8: at (1.01, -0.11, 0.34)
N9: at (2.00, 0.26, -0.64)
C10: at (1.99, -0.32, -1.87)
C11: at (2.92, 0.30, -2.88)
O12: at (1.28, -1.28, -2.12)
H13: at (-1.08, -0.96, 3.43)
H14: at (-2.37, 0.25, 3.95)
H15: at (-3.35, 0.18, 1.73)
H16: at (-1.14, -1.89, 1.20)
H17: at (-2.71, -1.89, 0.42)
H18: at (-2.19, 0.28, -0.68)
H19: at (-1.07, -1.00, -1.14)
H20: at (-1.43, 2.18, 0.05)
H21: at (0.91, -1.19, 0.33)
H22: at (1.36, 0.23, 1.32)
H23: at (2.39, 1.19, -0.54)
H24: at (3.07, -0.39, -3.70)
H25: at (3.88, 0.56, -2.43)
H26: at (2.47, 1.21, -3.27)

Bonds of each atom but hydrogen, with their lengths:
C1: C2 1.33, H13 1.08, H14 1.08
C2: C1 1.33, C3 1.49, H15 1.08
C3: C2 1.49, C4 1.53, H16 1.09, H17 1.09
C4: C3 1.53, N5 1.46, H18 1.09, H19 1.08
N5: C4 1.46, C6 1.34, C8 1.45
C6: N5 1.34, O7 1.23, H20 1.10
O7: C6 1.23
C8: N5 1.45, N9 1.44, H21 1.08, H22 1.09
N9: C8 1.44, C10 1.36, H23 1.01
C10: N9 1.36, C11 1.51, O12 1.22
C11: C10 1.51, H24 1.08, H25 1.09, H26 1.09
O12: C10 1.22

Double bonds: C1=C2, C6=O7, C10=O12

SMILES: C=CCCN(C=O)CNC(C)=O